# Conformers of N#CCC[C@@H](CN)c1ccco1, computed (isolated molecules, atoms numbered as in the SMILES, hydrogens last, machine-learned potential, ±0.4 kJ/mol)

conformer: shape | energy above the lowest (kJ/mol)
1: C2-C3-C4-C5 -58°; C3-C4-C5-C6 178°; C4-C5-C6-N7 -61°; C5-C6-N7-H20 170°; C4-C5-C8-C9 116° | 0.00
2: C2-C3-C4-C5 -177°; C3-C4-C5-C6 179°; C4-C5-C6-N7 -172°; C5-C6-N7-H20 -64°; C4-C5-C8-C9 128° | 1.44
3: C2-C3-C4-C5 -58°; C3-C4-C5-C6 -177°; C4-C5-C6-N7 -59°; C5-C6-N7-H20 83°; C4-C5-C8-C9 119° | 4.00
4: C2-C3-C4-C5 -179°; C3-C4-C5-C6 176°; C4-C5-C6-N7 -63°; C5-C6-N7-H20 165°; C4-C5-C8-C9 123° | 4.96
5: C2-C3-C4-C5 -178°; C3-C4-C5-C6 -180°; C4-C5-C6-N7 -61°; C5-C6-N7-H20 81°; C4-C5-C8-C9 125° | 5.31